Calculated reaction enthalpies from bond strengths (isolated molecules, 298.15 K, bond dissociation enthalpies in kcal/mol, machine-learned potential, ±0.5 kcal/mol)

C#CC(O)CC(C)=O + hydrogen fluoride, F -> CC(=O)CC(O)F + acetylene, C#C
Broken: C-C in C#CC(O)CC(C)=O 117.7, F-H in hydrogen fluoride, F 136.3
Formed: C-F in CC(=O)CC(O)F 117.2, C-H in acetylene, C#C 133.2
ΔH = 254.0 - 250.4 = 3.6 kcal/mol